**Conformers (computed, gas phase, atoms numbered as in the SMILES, hydrogens last, ±0.1 kcal/mol)**

CS[C@H]1N[C@H]1S(C)(=O)=O:

| conformer | shape | ΔE (kcal/mol) |
| --- | --- | --- |
| 1 | C1-S2-C3-N4 -154°; N4-C5-S6-C7 11° | 0.00 |
| 2 | C1-S2-C3-N4 87°; N4-C5-S6-C7 135°; hydrogen bond N4-H···O8 2.30 Å | 0.54 |
| 3 | C1-S2-C3-N4 104°; N4-C5-S6-C7 142° | 0.66 |
| 4 | C1-S2-C3-N4 81°; N4-C5-S6-C7 -103° | 1.35 |

CS[C@H]1N[C@@H]1S(C)(=O)=O:

| conformer | shape | ΔE (kcal/mol) |
| --- | --- | --- |
| 1 | C1-S2-C3-N4 73°; N4-C5-S6-C7 86° | 0.00 |
| 2 | C1-S2-C3-N4 -155°; N4-C5-S6-C7 87° | 0.09 |
| 3 | C1-S2-C3-N4 -157°; N4-C5-S6-C7 -145° | 1.20 |
| 4 | C1-S2-C3-N4 83°; N4-C5-S6-C7 -159° | 2.26 |

C=CO[C@H](C#N)/C=C\[N+](=O)[O-]:

| conformer | shape | ΔE (kcal/mol) |
| --- | --- | --- |
| 1 | C1-C2-O3-C4 3°; C2-O3-C4-C5 -74°; O3-C4-C7-C8 -160°; C7-C8-N9-O10 174° | 0.00 |
| 2 | C1-C2-O3-C4 -1°; C2-O3-C4-C5 -165°; O3-C4-C7-C8 -164°; C7-C8-N9-O10 177° | 1.08 |
| 3 | C1-C2-O3-C4 -160°; C2-O3-C4-C5 -65°; O3-C4-C7-C8 -161°; C7-C8-N9-O10 -6° | 1.89 |
| 4 | C1-C2-O3-C4 174°; C2-O3-C4-C5 -69°; O3-C4-C7-C8 -161°; C7-C8-N9-O10 175° | 1.92 |

CC(=O)Nc1ccnc(C2CC2)c1:

| conformer | shape | ΔE (kcal/mol) |
| --- | --- | --- |
| 1 | C1-C2-N4-C5 177°; C2-N4-C5-C6 177°; N8-C9-C10-C11 34° | 0.00 |
| 2 | C1-C2-N4-C5 -179°; C2-N4-C5-C6 1°; N8-C9-C10-C11 35° | 0.07 |
| 3 | C1-C2-N4-C5 178°; C2-N4-C5-C6 -179°; N8-C9-C10-C11 -146° | 1.43 |
| 4 | C1-C2-N4-C5 -178°; C2-N4-C5-C6 -1°; N8-C9-C10-C11 -145° | 2.04 |
| 5 | C1-C2-N4-C5 178°; C2-N4-C5-C6 179°; N8-C9-C10-C11 121° | 3.98 |

CO/C(C)=C\C(=O)O:

| conformer | shape | ΔE (kcal/mol) |
| --- | --- | --- |
| 1 | C1-O2-C3-C4 156°; C3-C5-C6-O7 -19°; C5-C6-O8-H16 176° | 0.00 |
| 2 | C1-O2-C3-C4 31°; C3-C5-C6-O7 179°; C5-C6-O8-H16 -1° | 0.65 |
| 3 | C1-O2-C3-C4 11°; C3-C5-C6-O7 180°; C5-C6-O8-H16 180° | 1.83 |

CN[C@H]1CCc2nn[nH]c2N(C)[C@]1(C)C(F)(F)C(=O)O:

| conformer | shape | ΔE (kcal/mol) |
| --- | --- | --- |
| 1 | C1-N2-C3-C4 73°; N11-C13-C15-F16 -56°; C13-C15-C18-O19 -71°; C15-C18-O20-H37 1° | 0.00 |
| 2 | C1-N2-C3-C4 58°; N11-C13-C15-F16 -54°; C13-C15-C18-O19 -72°; C15-C18-O20-H37 179° | 0.51 |
| 3 | C1-N2-C3-C4 60°; N11-C13-C15-F16 -50°; C13-C15-C18-O19 102°; C15-C18-O20-H37 -178° | 1.54 |
| 4 | C1-N2-C3-C4 89°; N11-C13-C15-F16 67°; C13-C15-C18-O19 128°; C15-C18-O20-H37 -170° | 1.63 |